Enthalpies of homolysis (computed, isolated molecules, 298.15 K, from a machine-learned potential, ±0.02 eV)

**NS(=O)(=O)C1CC(Cl)C1**

bond: radicals formed, enthalpy of homolysis (eV)
- N-H: [NH]S(=O)(=O)C1CC(Cl)C1 + [H], 4.623
- C-H: NS(=O)(=O)[C]1CC(Cl)C1 + [H], 4.402
- C-H: NS(=O)(=O)C1[CH]C(Cl)C1 + [H], 4.367
- C-H: NS(=O)(=O)C1C[C](Cl)C1 + [H], 4.243
- C-Cl: NS(=O)(=O)C1C[CH]C1 + [Cl], 3.745
- N-S: [NH2] + O=[S](=O)C1CC(Cl)C1, 3.406
- C-S: N[S](=O)=O + ClC1C[CH]C1, 3.326

**C=Cc1cc(CN)cc(C(C)(C)C)c1**

- C-C: [CH]=C + CC(C)(C)c1c[c]cc(CN)c1, 5.014
- C-H: C=Cc1[c]c(CN)cc(C(C)(C)C)c1 + [H], 4.870
- C-H: C=Cc1cc(CN)[c]c(C(C)(C)C)c1 + [H], 4.832
- C-H: C=Cc1[c]c(C(C)(C)C)cc(CN)c1 + [H], 4.812
- C-H: [CH]=Cc1cc(CN)cc(C(C)(C)C)c1 + [H], 4.807
- C-H: C=[C]c1cc(CN)cc(C(C)(C)C)c1 + [H], 4.468
- C-H: [CH2]C(C)(C)c1cc(C=C)cc(CN)c1 + [H], 4.425
- N-H: C=Cc1cc(C[NH])cc(C(C)(C)C)c1 + [H], 4.351
- C-C: C=Cc1c[c]cc(CN)c1 + C[C](C)C, 4.262
- C-C: C=Cc1c[c]cc(C(C)(C)C)c1 + [CH2]N, 4.116
- C-H: C=Cc1cc([CH]N)cc(C(C)(C)C)c1 + [H], 3.477
- C-C: C=Cc1cc(CN)cc([C](C)C)c1 + [CH3], 3.292
- C-N: [CH2]c1cc(C=C)cc(C(C)(C)C)c1 + [NH2], 3.173

**Nc1cocc1Cc1ccccc1**

- C-H: Nc1[c]occ1Cc1ccccc1 + [H], 5.212
- C-H: Nc1co[c]c1Cc1ccccc1 + [H], 5.175
- C-H: Nc1cocc1Cc1[c]cccc1 + [H], 4.909
- C-H: Nc1cocc1Cc1cc[c]cc1 + [H], 4.896
- C-H: Nc1cocc1Cc1c[c]ccc1 + [H], 4.877
- C-N: [NH2] + [c]1cocc1Cc1ccccc1, 4.703
- C-C: Nc1[c]coc1 + [CH2]c1ccccc1, 4.328
- C-C: [CH2]c1cocc1N + [c]1ccccc1, 4.014
- N-H: [NH]c1cocc1Cc1ccccc1 + [H], 3.792
- C-H: Nc1cocc1[CH]c1ccccc1 + [H], 3.628

**CC(=O)c1c[nH]c2cc(C(C)(C)C)ccc12**

- C-H: CC(=O)c1[c][nH]c2cc(C(C)(C)C)ccc12 + [H], 5.147
- C-H: CC(=O)c1c[nH]c2cc(C(C)(C)C)c[c]c12 + [H], 4.893
- C-H: CC(=O)c1c[nH]c2[c]c(C(C)(C)C)ccc12 + [H], 4.870
- C-H: CC(=O)c1c[nH]c2cc(C(C)(C)C)[c]cc12 + [H], 4.836
- C-C: C[C]=O + CC(C)(C)c1ccc2[c]c[nH]c2c1, 4.677
- C-H: [CH2]C(C)(C)c1ccc2c(C(C)=O)c[nH]c2c1 + [H], 4.425
- C-C: CC(=O)c1c[nH]c2c[c]ccc12 + C[C](C)C, 4.275
- C-H: [CH2]C(=O)c1c[nH]c2cc(C(C)(C)C)ccc12 + [H], 4.190
- N-H: CC(=O)C1=C[N]c2cc(C(C)(C)C)ccc21 + [H], 4.020
- C-C: [CH3] + CC(C)(C)c1ccc2c([C]=O)c[nH]c2c1, 3.650
- C-C: C[C](C)c1ccc2c(C(C)=O)c[nH]c2c1 + [CH3], 3.281